Calculated geometry of C[C@H](CO)CCc1ccccc1, C11H16O (isolated molecules, Å, at the energy minimum)

28
C[C@H](CO)CCc1ccccc1
H -2.3030 0.2925 -1.2833
H 0.2031 0.2724 -2.4588
C 1.2511 -2.8592 -1.6984
H 0.3562 3.0347 2.7252
O 1.7471 0.6215 0.7769
H 1.8509 -1.4130 -3.1678
C 0.3792 -3.1289 -0.6504
C -1.0170 1.4572 -0.0245
H -0.2325 1.7478 -0.7284
C -0.4551 1.5243 1.3966
H -0.7348 3.6751 1.4941
H 1.5283 0.1315 -0.0205
C 0.6504 0.5079 1.6707
C 0.0427 2.9357 1.6859
H 0.2519 -0.5084 1.6565
H -1.2696 1.2873 2.0916
H -1.7921 2.2222 -0.1056
H 1.9755 -3.5983 -2.0089
H -1.2210 -2.3880 0.5707
C -0.5483 -2.1721 -0.2497
H 0.4223 -4.0811 -0.1406
C 1.1824 -1.6301 -2.3466
H 0.8994 3.1668 1.0533
C -0.6216 -0.9313 -0.8809
H 1.0536 0.6869 2.6681
C 0.2525 -0.6780 -1.9422
C -1.6216 0.1125 -0.4485
H -2.2300 -0.2880 0.3655

Rotational constants (GHz): 1.774, 0.583, 0.548